# Isomers (computed, isolated molecules, 298.15 K)

## C10H15N3O3S (±1.1 kJ/mol)

isomer: ΔH relative to the lowest isomer listed (kJ/mol)
COc1ncnc2c1[C@@H](S(N)(=O)=O)[C@H](C)CC2: 0.0
COc1ncnc2c1[C@@H](S(N)(=O)=O)[C@@H](C)CC2: 7.3

## C13H15ClO2 (±3 kJ/mol)

O=C(O)[C@H]1CC[C@H](c2ccc(Cl)cc2)CC1: 0.0
C=C[C@@H](CCO)O/C=C\c1ccc(Cl)cc1: 245.9
C=CO[C@@H](/C=C/c1ccc(Cl)cc1)COC: 294.9
O=C(O)[C@@H](Cc1ccc(Cl)cc1)C1CCC1: 98.7